Calculated positions (Å), relaxed positions (Å), forces (eV/Å, ±0.009) and work on the way back, half of force times distance (eV), distorted molecules. Atoms in the order of the SMILES, hydrogens last

O=C1[C@@H](OC(F)(F)F)CC[C@@H]1C(F)(F)F

{"atoms": ["O", "C", "C", "O", "C", "F", "F", "F", "C", "C", "C", "C", "F", "F", "F", "H", "H", "H", "H", "H", "H"],
 "positions": [[-0.24, -2.032, -0.714], [-0.189, -0.62, -0.453], [0.75, -0.157, 0.48], [1.978, -0.857, 0.6], [2.18, -1.476, 1.775], [1.214, -2.343, 2.073], [3.327, -2.118, 1.709], [2.24, -0.605, 2.793], [0.921, 1.225, -0.121], [-0.491, 1.556, -0.617], [-1.009, 0.237, -1.207], [-2.495, 0.045, -1.038], [-2.927, -1.073, -1.61], [-2.83, -0.006, 0.26], [-3.172, 1.066, -1.579], [0.243, -0.087, 1.446], [1.304, 1.948, 0.593], [1.621, 1.158, -0.956], [-1.117, 1.852, 0.225], [-0.506, 2.365, -1.34], [-0.796, 0.158, -2.274]],
 "relaxed_positions": [[-0.24, -2.032, -0.714], [-0.198, -0.855, -0.496], [0.75, -0.157, 0.48], [1.978, -0.857, 0.6], [2.18, -1.476, 1.775], [1.214, -2.343, 2.073], [3.327, -2.118, 1.709], [2.24, -0.605, 2.793], [0.921, 1.225, -0.121], [-0.491, 1.556, -0.617], [-1.009, 0.237, -1.207], [-2.495, 0.045, -1.038], [-2.927, -1.073, -1.61], [-2.83, -0.006, 0.26], [-3.172, 1.066, -1.579], [0.243, -0.087, 1.446], [1.304, 1.948, 0.593], [1.621, 1.158, -0.956], [-1.117, 1.852, 0.225], [-0.506, 2.365, -1.34], [-0.796, 0.158, -2.274]],
 "forces": [[0.276, 7.607, 1.382], [-0.881, -14.342, -2.536], [1.377, 2.076, 1.759], [-0.368, 0.008, -0.39], [-0.159, -0.21, 0.119], [0.066, 0.076, -0.002], [-0.005, 0.054, -0.025], [0.013, 0.017, -0.023], [0.461, 0.979, 0.278], [-0.16, 1.185, -0.246], [-0.768, 2.589, -0.702], [-0.381, -0.32, 0.159], [0.059, 0.153, 0.03], [0.047, 0.03, -0.053], [0.185, -0.038, -0.001], [0.119, 0.121, 0.171], [0.032, 0.091, -0.056], [-0.021, -0.044, 0.024], [-0.001, -0.012, 0.004], [0.028, 0.076, 0.064], [0.08, -0.095, 0.043]],
 "work": [[0.0], [1.744], [0.0], [0.0], [0.0], [0.0], [0.0], [0.0], [0.0], [0.0], [0.0], [0.0], [0.0], [0.0], [0.0], [0.0], [0.0], [0.0], [0.0], [0.0], [0.0]]}

Sum of the work: 1.744 eV. Energy above the relaxed shape: 2.024 eV

C=CCc1ccc(F)o1

{"atoms": ["C", "C", "C", "C", "C", "C", "C", "F", "O", "H", "H", "H", "H", "H", "H", "H"],
 "positions": [[-1.02, 2.261, 1.458], [-0.193, 1.714, 1.029], [0.419, 0.191, 1.093], [0.367, -0.574, -0.053], [-0.204, -0.453, -1.402], [0.028, -1.626, -2.09], [0.904, -2.396, -1.294], [1.482, -3.652, -1.391], [0.87, -1.795, 0.183], [-1.894, 1.93, 2.06], [-1.352, 3.312, 1.247], [0.503, 2.254, 0.229], [-0.288, -0.136, 1.794], [1.4, 0.372, 1.657], [-0.693, 0.361, -1.631], [-0.2, -1.842, -3.148]],
 "relaxed_positions": [[-1.101, 2.29, 1.43], [-0.045, 1.688, 0.886], [0.351, 0.273, 1.173], [0.315, -0.563, -0.057], [-0.239, -0.415, -1.283], [0.071, -1.603, -2.037], [0.787, -2.355, -1.182], [1.345, -3.537, -1.304], [0.964, -1.778, 0.015], [-1.745, 1.769, 2.127], [-1.346, 3.315, 1.196], [0.578, 2.229, 0.184], [-0.304, -0.15, 1.937], [1.368, 0.246, 1.575], [-0.807, 0.436, -1.614], [-0.192, -1.85, -3.048]],
 "forces": [[-24.931, 15.396, 12.061], [25.799, -14.811, -15.246], [-0.702, 6.384, 4.316], [-1.546, -1.958, -5.608], [3.234, -2.321, 6.114], [2.508, -2.608, -0.2], [-0.906, -0.394, 2.282], [-1.543, 2.705, 0.307], [1.167, -1.884, -5.2], [0.959, -0.723, 0.182], [1.085, -0.708, -0.143], [-1.177, -0.758, 1.658], [-0.678, -1.501, 1.433], [-1.072, -0.811, -1.236], [-2.397, 3.913, -1.629], [0.201, 0.078, 0.908]],
 "work": [[1.064], [3.192], [0.458], [0.041], [0.263], [0.019], [0.173], [0.275], [0.476], [0.136], [0.006], [-0.072], [0.118], [0.119], [0.27], [0.046]]}

Sum of the work: 6.582 eV. Energy above the relaxed shape: 6.067 eV

COCCOC(=O)/C=C\c1ccc(F)cc1

{"atoms": ["C", "O", "C", "C", "O", "C", "O", "C", "C", "C", "C", "C", "C", "F", "C", "C", "H", "H", "H", "H", "H", "H", "H", "H", "H", "H", "H", "H", "H"],
 "positions": [[0.767, 2.732, 1.545], [1.408, 1.513, 1.246], [2.052, 1.566, -0.005], [2.614, 0.211, -0.32], [1.511, -0.64, -0.663], [1.815, -1.939, -0.789], [2.936, -2.374, -0.666], [0.665, -2.798, -1.149], [-0.653, -2.56, -1.055], [-1.39, -1.421, -0.488], [-1.007, -0.777, 0.691], [-1.759, 0.269, 1.204], [-2.895, 0.669, 0.524], [-3.619, 1.69, 1.014], [-3.319, 0.047, -0.636], [-2.501, -0.91, -0.945], [1.479, 3.563, 1.542], [0.334, 2.639, 2.537], [-0.028, 2.945, 0.824], [2.869, 2.296, 0.019], [1.346, 1.868, -0.788], [3.303, 0.259, -1.163], [3.14, -0.2, 0.538], [0.987, -3.746, -1.556], [-1.29, -3.339, -1.461], [-0.119, -1.092, 1.217], [-1.475, 0.77, 2.117], [-4.22, 0.38, -1.128], [-2.886, -1.52, -2.025]],
 "relaxed_positions": [[0.767, 2.732, 1.545], [1.408, 1.513, 1.246], [2.052, 1.566, -0.005], [2.614, 0.211, -0.32], [1.511, -0.64, -0.663], [1.815, -1.939, -0.789], [2.936, -2.374, -0.666], [0.665, -2.798, -1.149], [-0.653, -2.56, -1.055], [-1.39, -1.421, -0.488], [-1.007, -0.777, 0.691], [-1.759, 0.269, 1.204], [-2.895, 0.669, 0.524], [-3.619, 1.69, 1.014], [-3.319, 0.047, -0.636], [-2.564, -1.011, -1.125], [1.479, 3.563, 1.542], [0.334, 2.639, 2.537], [-0.028, 2.945, 0.824], [2.869, 2.296, 0.019], [1.346, 1.868, -0.788], [3.303, 0.259, -1.163], [3.14, -0.2, 0.538], [0.987, -3.746, -1.556], [-1.29, -3.339, -1.461], [-0.119, -1.092, 1.217], [-1.475, 0.77, 2.117], [-4.22, 0.38, -1.128], [-2.886, -1.52, -2.025]],
 "forces": [[0.008, 0.013, -0.003], [0.0, 0.003, 0.01], [-0.004, -0.009, 0.003], [0.005, -0.007, -0.029], [-0.005, -0.016, 0.011], [-0.007, 0.051, -0.019], [0.009, -0.024, 0.006], [-0.03, 0.093, 0.047], [-0.35, 0.005, -0.262], [3.616, -0.267, 3.03], [0.802, -0.137, 0.619], [0.039, 0.034, 0.093], [-0.42, 0.771, 0.475], [0.039, 0.073, 0.135], [-1.701, 3.777, 2.74], [-3.16, -5.727, -9.647], [-0.007, -0.009, 0.004], [0.004, -0.004, -0.003], [-0.004, 0.002, -0.001], [0.009, 0.006, -0.002], [-0.007, 0.005, -0.006], [-0.01, 0.004, 0.014], [0.005, -0.003, 0.007], [-0.024, -0.006, 0.018], [-0.029, 0.031, 0.009], [0.025, 0.066, 0.116], [-0.009, -0.013, -0.035], [0.171, -0.314, -0.19], [1.033, 1.6, 2.861]],
 "work": [[0.0], [0.0], [0.0], [0.0], [0.0], [0.0], [0.0], [0.0], [0.0], [0.0], [0.0], [0.0], [0.0], [0.0], [0.0], [1.257], [0.0], [0.0], [0.0], [0.0], [0.0], [0.0], [0.0], [0.0], [0.0], [0.0], [0.0], [0.0], [0.0]]}

Sum of the work: 1.257 eV. Energy above the relaxed shape: 1.388 eV

C=C[C@@H](O/C=C/c1ccc(F)cc1)OC(F)(F)F

{"atoms": ["C", "C", "C", "O", "C", "C", "C", "C", "C", "C", "F", "C", "C", "O", "C", "F", "F", "F", "H", "H", "H", "H", "H", "H", "H", "H", "H", "H"],
 "positions": [[3.378, 0.817, -1.391], [2.161, 0.639, -2.123], [1.157, 1.659, -2.082], [0.018, 0.944, -1.863], [-0.18, 0.421, -0.74], [-1.304, -0.382, -0.375], [-1.52, -1.413, 0.772], [-2.479, -2.267, 0.818], [-2.675, -3.127, 1.772], [-1.926, -3.043, 2.752], [-2.132, -3.905, 3.91], [-0.782, -2.353, 2.983], [-0.5, -1.29, 1.77], [1.293, 2.661, -0.878], [0.83, 3.793, -1.019], [1.244, 4.393, -2.012], [-0.476, 3.852, -0.842], [1.265, 4.539, 0.012], [3.671, 1.71, -0.978], [4.297, 0.057, -1.604], [2.048, -0.101, -2.851], [0.943, 2.193, -2.861], [0.625, 0.224, -0.119], [-2.016, -0.319, -1.137], [-3.199, -2.182, 0.043], [-3.621, -3.815, 1.617], [-0.21, -2.232, 3.706], [0.169, -0.707, 1.88]],
 "relaxed_positions": [[3.422, 0.774, -1.49], [2.248, 0.678, -2.106], [1.122, 1.658, -1.968], [-0.111, 1.032, -1.754], [-0.172, 0.213, -0.656], [-1.296, -0.451, -0.382], [-1.48, -1.348, 0.762], [-2.569, -2.224, 0.766], [-2.783, -3.112, 1.814], [-1.891, -3.114, 2.867], [-2.085, -3.967, 3.886], [-0.807, -2.255, 2.911], [-0.612, -1.371, 1.86], [1.444, 2.547, -0.898], [0.875, 3.767, -0.94], [1.177, 4.425, -2.064], [-0.451, 3.726, -0.858], [1.338, 4.461, 0.084], [3.637, 1.589, -0.818], [4.188, 0.031, -1.652], [2.031, -0.141, -2.781], [0.984, 2.229, -2.884], [0.725, 0.157, -0.055], [-2.129, -0.341, -1.066], [-3.258, -2.213, -0.068], [-3.623, -3.791, 1.818], [-0.141, -2.277, 3.761], [0.22, -0.683, 1.907]],
 "forces": [[-0.87, -4.488, -4.654], [6.899, 2.185, 3.064], [-0.571, -1.09, 6.192], [-2.6, 2.263, -4.189], [-3.863, -6.109, 5.906], [2.014, 1.039, -0.651], [7.982, 7.411, -0.85], [-3.442, 0.298, -4.305], [-8.542, -4.591, -4.161], [5.798, -2.836, 11.149], [-0.477, 0.719, -1.687], [-3.203, 4.727, -11.535], [-11.545, -12.369, 2.449], [2.927, -8.373, -1.223], [-1.877, 3.412, 4.892], [0.666, 2.712, -5.74], [-1.87, -0.036, -1.287], [0.771, 0.567, 1.434], [0.04, 1.852, 1.457], [-2.579, 1.677, 0.76], [-0.343, -1.216, -0.567], [-0.478, 3.233, -4.699], [1.946, 0.49, 1.144], [-1.651, -0.233, -0.881], [-0.518, -0.248, -0.751], [2.279, 1.251, 1.061], [4.575, 0.17, 6.789], [8.535, 7.577, 0.885]],
 "work": [[0.308], [0.369], [0.363], [0.039], [0.868], [-0.026], [0.405], [0.273], [0.339], [0.843], [-0.013], [0.687], [1.258], [0.71], [0.107], [0.17], [-0.011], [0.058], [0.004], [0.101], [0.007], [0.102], [0.117], [0.065], [0.061], [0.119], [0.341], [0.321]]}

Sum of the work: 7.985 eV. Energy above the relaxed shape: 8.020 eV